Vibrations, calculated (gas phase, harmonic)

CN([C@H]1NC[C@H](S[C@@H]2CCCCCNC2)N1)[C@@](F)(C#N)[N+](=O)[O-], C13H23FN6O2S

Frequencies (harmonic, cm-1): 11, 23, 42, 47, 62, 77, 91, 98, 122, 131, 140, 158, 170, 171, 189, 191, 220, 235, 261, 264, 291, 307, 328, 339, 362, 370, 386, 405, 418, 431, 450, 455, 494, 498, 553, 563, 612, 645, 680, 702, 705, 751, 783, 797, 816, 831, 840, 849, 871, 882, 887, 896, 952, 955, 988, 1015, 1019, 1022, 1035, 1058, 1069, 1091, 1120, 1129, 1140, 1141, 1146, 1156, 1160, 1164, 1175, 1195, 1214, 1242, 1259, 1264, 1272, 1287, 1299, 1310, 1317, 1333, 1343, 1354, 1363, 1365, 1374, 1376, 1387, 1393, 1400, 1406, 1427, 1438, 1441, 1464, 1482, 1484, 1491, 1492, 1495, 1501, 1504, 1505, 1507, 1515, 1528, 1642, 2304, 2957, 3008, 3011, 3020, 3022, 3036, 3041, 3043, 3050, 3055, 3057, 3066, 3068, 3072, 3076, 3085, 3100, 3128, 3135, 3157, 3542, 3547, 3575
Zero-point energy: 1006 kJ/mol
Entropy at 298.15 K (vibrations below 60 cm^-1 counted as 60): 671.9 J/(mol K)
Rotational constants (GHz): 0.416, 0.150, 0.120

CN([C@H]1NC[C@@H](S[C@H]2CCCCCNC2)N1)[C@](F)(C#N)[N+](=O)[O-], C13H23FN6O2S

Frequencies (harmonic, cm-1): 14, 21, 30, 43, 51, 66, 84, 116, 128, 149, 155, 156, 173, 188, 195, 211, 223, 234, 265, 270, 283, 312, 314, 339, 341, 361, 387, 403, 420, 448, 479, 488, 498, 519, 548, 557, 590, 630, 661, 698, 734, 738, 747, 765, 812, 828, 852, 861, 885, 891, 900, 910, 945, 948, 973, 993, 997, 1014, 1037, 1047, 1057, 1073, 1110, 1115, 1124, 1133, 1146, 1151, 1162, 1175, 1189, 1196, 1236, 1246, 1247, 1270, 1279, 1290, 1294, 1303, 1314, 1318, 1325, 1344, 1355, 1368, 1371, 1374, 1378, 1389, 1396, 1407, 1414, 1429, 1451, 1466, 1467, 1478, 1480, 1488, 1491, 1498, 1500, 1503, 1510, 1518, 1528, 1636, 2305, 2964, 2966, 3003, 3015, 3024, 3028, 3038, 3044, 3046, 3047, 3054, 3054, 3058, 3064, 3081, 3088, 3094, 3128, 3142, 3181, 3571, 3578, 3584
Zero-point energy: 1005 kJ/mol
Entropy at 298.15 K (vibrations below 60 cm^-1 counted as 60): 670.9 J/(mol K)
Rotational constants (GHz): 0.637, 0.086, 0.084

CN([C@H]1NCCCS1)[C@H]1S[C@H]1C(C)(C)C, C11H22N2S2

Frequencies (harmonic, cm-1): 32, 44, 60, 84, 133, 147, 186, 194, 205, 213, 224, 251, 269, 283, 288, 310, 342, 358, 367, 383, 398, 400, 424, 461, 523, 556, 659, 682, 692, 740, 746, 766, 846, 850, 866, 885, 916, 946, 947, 958, 966, 1010, 1024, 1044, 1046, 1053, 1063, 1092, 1110, 1135, 1153, 1157, 1198, 1218, 1228, 1234, 1248, 1275, 1287, 1312, 1318, 1331, 1377, 1379, 1384, 1393, 1396, 1398, 1404, 1432, 1454, 1473, 1477, 1481, 1488, 1488, 1494, 1498, 1503, 1505, 1511, 1520, 1529, 2974, 3024, 3027, 3030, 3032, 3036, 3038, 3068, 3069, 3076, 3092, 3095, 3099, 3103, 3108, 3110, 3111, 3114, 3117, 3142, 3144, 3497
Zero-point energy: 854 kJ/mol
Entropy at 298.15 K (vibrations below 60 cm^-1 counted as 60): 542.9 J/(mol K)
Rotational constants (GHz): 0.995, 0.267, 0.252